## Bonds broken and formed, computed (isolated molecules, 298.15 K, bond dissociation enthalpies in kJ/mol, ±2 kJ/mol)

OCC(CO)C(F)F + Cl → OCC(CCl)C(F)F + O
Broken: C-O in OCC(CO)C(F)F 396.2, Cl-H in Cl 431.1
Formed: C-Cl in OCC(CCl)C(F)F 353.2, O-H in O 496.4
ΔH = 827.3 - 849.6 = -22.3 kJ/mol